## Conformers (computed, gas phase, atoms numbered as in the SMILES, hydrogens last, machine-learned potential, ±0.1 kcal/mol)

### CC[C@H](N)CNC(C)=O

conformer: shape, energy above the lowest (kcal/mol)
1: C1-C2-C3-N4 180°; C2-C3-N4-H16 49°; C2-C3-C5-N6 60°; C3-C5-N6-C7 -116°; C5-N6-C7-C8 174°, 0.00
2: C1-C2-C3-N4 -62°; C2-C3-N4-H16 67°; C2-C3-C5-N6 -179°; C3-C5-N6-C7 144°; C5-N6-C7-C8 -179°, 0.50
3: C1-C2-C3-N4 -65°; C2-C3-N4-H16 170°; C2-C3-C5-N6 177°; C3-C5-N6-C7 -96°; C5-N6-C7-C8 -180°, 1.71
4: C1-C2-C3-N4 -60°; C2-C3-N4-H16 75°; C2-C3-C5-N6 70°; C3-C5-N6-C7 90°; C5-N6-C7-C8 -173°, 1.75
5: C1-C2-C3-N4 -61°; C2-C3-N4-H16 -45°; C2-C3-C5-N6 70°; C3-C5-N6-C7 -101°; C5-N6-C7-C8 -179°, 1.79

### CCC[C@H](N)CBr

1: C1-C2-C3-C4 -175°; C2-C3-C4-N5 -63°; C3-C4-N5-H16 -178°; C3-C4-C6-Br7 -174°, 0.00
2: C1-C2-C3-C4 -59°; C2-C3-C4-N5 -60°; C3-C4-N5-H16 65°; C3-C4-C6-Br7 -175°, 0.36
3: C1-C2-C3-C4 178°; C2-C3-C4-N5 -65°; C3-C4-N5-H16 -68°; C3-C4-C6-Br7 64°, 0.69
4: C1-C2-C3-C4 59°; C2-C3-C4-N5 -180°; C3-C4-N5-H16 -66°; C3-C4-C6-Br7 61°, 0.86
5: C1-C2-C3-C4 -173°; C2-C3-C4-N5 63°; C3-C4-N5-H16 179°; C3-C4-C6-Br7 -172°, 0.90

### CCC[C@H](N)CC(C)C

1: C1-C2-C3-C4 -174°; C2-C3-C4-N5 -65°; C3-C4-N5-H18 60°; C3-C4-C6-C7 -179°; C4-C6-C7-C8 57°, 0.00
2: C1-C2-C3-C4 174°; C2-C3-C4-N5 -175°; C3-C4-N5-H18 173°; C3-C4-C6-C7 178°; C4-C6-C7-C8 -180°, 0.32
3: C1-C2-C3-C4 -175°; C2-C3-C4-N5 -61°; C3-C4-N5-H18 68°; C3-C4-C6-C7 -59°; C4-C6-C7-C8 -57°, 0.46
4: C1-C2-C3-C4 58°; C2-C3-C4-N5 -176°; C3-C4-N5-H18 178°; C3-C4-C6-C7 179°; C4-C6-C7-C8 -176°, 1.04
5: C1-C2-C3-C4 -174°; C2-C3-C4-N5 -60°; C3-C4-N5-H18 65°; C3-C4-C6-C7 -61°; C4-C6-C7-C8 98°, 2.28

### CCC[C@H](N)CC(F)(F)F

1: C1-C2-C3-C4 173°; C2-C3-C4-N5 -172°; C3-C4-N5-H19 176°; C3-C4-C6-C7 -166°; C4-C6-C7-F8 179°, 0.00
2: C1-C2-C3-C4 -179°; C2-C3-C4-N5 -60°; C3-C4-N5-H19 180°; C3-C4-C6-C7 -165°; C4-C6-C7-F8 59°, 0.40
3: C1-C2-C3-C4 173°; C2-C3-C4-N5 -168°; C3-C4-N5-H19 -61°; C3-C4-C6-C7 -167°; C4-C6-C7-F8 -61°, 0.81
4: C1-C2-C3-C4 -173°; C2-C3-C4-N5 -61°; C3-C4-N5-H19 177°; C3-C4-C6-C7 -67°; C4-C6-C7-F8 -169°, 0.85
5: C1-C2-C3-C4 56°; C2-C3-C4-N5 -174°; C3-C4-N5-H19 -179°; C3-C4-C6-C7 -167°; C4-C6-C7-F8 -61°, 1.01

### CCC[C@H](N)CCc1ccccc1

1: C1-C2-C3-C4 -61°; C2-C3-C4-N5 -57°; C3-C4-N5-H22 -56°; C3-C4-C6-C7 -174°; C4-C6-C7-C8 62°, 0.00
2: C1-C2-C3-C4 175°; C2-C3-C4-N5 -174°; C3-C4-N5-H22 168°; C3-C4-C6-C7 179°; C4-C6-C7-C8 58°, 0.43
3: C1-C2-C3-C4 -174°; C2-C3-C4-N5 -61°; C3-C4-N5-H22 65°; C3-C4-C6-C7 -64°; C4-C6-C7-C8 -59°, 0.45
4: C1-C2-C3-C4 -179°; C2-C3-C4-N5 -62°; C3-C4-N5-H22 -55°; C3-C4-C6-C7 -171°; C4-C6-C7-C8 -178°, 0.52
5: C1-C2-C3-C4 -180°; C2-C3-C4-N5 -61°; C3-C4-N5-H22 172°; C3-C4-C6-C7 -175°; C4-C6-C7-C8 62°, 0.61